Electron affinities of radicals, computed (isolated molecules, 298.15 K, machine-learned potential, ±0.02 eV):

radical                         anion                            electron affinity (eV)
COC(=O)[CH]NS(=O)(=O)Cc1ccccc1  COC(=O)[CH-]NS(=O)(=O)Cc1ccccc1  2.088
COC(=O)[CH]NS(=O)(=O)CSC        COC(=O)[CH-]NS(=O)(=O)CSC        2.161
COC(=O)CNS(=O)(=O)[CH]SC        COC(=O)CNS(=O)(=O)[CH-]SC        2.328
COC(=O)CNS(=O)(=O)[CH]c1ccccc1  COC(=O)CNS(=O)(=O)[CH-]c1ccccc1  2.329
COC(=O)CS(=O)(=O)N[CH]C(=O)O    COC(=O)CS(=O)(=O)N[CH-]C(=O)O    2.361
COC(=O)C[N]S(=O)(=O)Cc1ccccc1   COC(=O)C[N-]S(=O)(=O)Cc1ccccc1   3.310
COC(=O)C[N]S(=O)(=O)CSC         COC(=O)C[N-]S(=O)(=O)CSC         3.371
COC(=O)[CH]S(=O)(=O)NCC(=O)O    COC(=O)[CH-]S(=O)(=O)NCC(=O)O    3.553
COC(=O)CS(=O)(=O)[N]CC(=O)O     COC(=O)CS(=O)(=O)[N-]CC(=O)O     4.008
COC(=O)CS(=O)(=O)NCC([O])=O     COC(=O)CS(=O)(=O)NCC(=O)[O-]     4.323